Proton affinities (computed, isolated molecules, 298.15 K, ±0.02 eV)

**O=C=C(CCF)C1CCC1**

ion formed,atom,proton affinity (eV)
[OH+]=C=C(CCF)C1CCC1,O,7.714

**COc1cccc(NCCN)c1**

ion formed,atom,proton affinity (eV)
COc1cccc([NH2+]CCN)c1,N,9.950
COc1cccc(NCC[NH3+])c1,N,9.761
C[OH+]c1cccc(NCCN)c1,O,8.486

**C=C(C(F)F)C1CO1**

ion formed,atom,proton affinity (eV)
C=C(C(F)F)C1C[OH+]1,O,8.353

**CC(CO)CCBr**

ion formed,atom,proton affinity (eV)
CC(C[OH2+])CCBr,O,8.550

**C=NC(=O)CCc1ccccc1**

ion formed,atom,proton affinity (eV)
C=[NH+]C(=O)CCc1ccccc1,N,9.327
C=NC(=[OH+])CCc1ccccc1,O,9.025

**O=CCNc1ncccc1NNC(=O)Oc1nn[nH]n1**

ion formed,atom,proton affinity (eV)
O=CCNc1[nH+]cccc1NNC(=O)Oc1nn[nH]n1,N,10.036
O=CC[NH2+]c1ncccc1NNC(=O)Oc1nn[nH]n1,N,9.714
O=CCNc1ncccc1NNC(=O)Oc1n[nH]n[nH+]1,N,9.460
O=CCNc1ncccc1[NH2+]NC(=O)Oc1nn[nH]n1,N,9.291
O=CCNc1ncccc1NNC(=[OH+])Oc1nn[nH]n1,O,9.168
O=CCNc1ncccc1NNC(=O)Oc1nn[nH][nH+]1,N,8.845
O=CCNc1ncccc1NNC(=O)Oc1n[nH][nH+]n1,N,8.824

**CC(=O)NCN(C)C(=O)CCc1ccccc1**

ion formed,atom,proton affinity (eV)
CC(=O)NCN(C)C(=[OH+])CCc1ccccc1,O,10.007
CC(=[OH+])NCN(C)C(=O)CCc1ccccc1,O,9.802

**C[Si](CF)(C[N+](=O)[O-])c1n[nH]c(C(F)(F)F)n1**

ion formed,atom,proton affinity (eV)
C[Si](CF)(C[N+](=O)[O-])c1n[nH]c(C(F)(F)F)[nH+]1,N,9.281
C[Si](CF)(C[N+](=O)[O-])c1nc(C(F)(F)F)[nH][nH+]1,N,8.959

**COC(=O)c1cccc(C(=O)OCC(F)(F)F)c1**

ion formed,atom,proton affinity (eV)
COC(=[OH+])c1cccc(C(=O)OCC(F)(F)F)c1,O,8.631
COC(=O)c1cccc(C(=[OH+])OCC(F)(F)F)c1,O,8.445
C[OH+]C(=O)c1cccc(C(=O)OCC(F)(F)F)c1,O,7.681

**OC(Cl)c1ccc(F)cc1**

ion formed,atom,proton affinity (eV)
[OH2+]C(Cl)c1ccc(F)cc1,O,7.818

**C=Cc1nccc(C(C)(C)C)n1**

ion formed,atom,proton affinity (eV)
C=Cc1nccc(C(C)(C)C)[nH+]1,N,9.759
C=Cc1nc(C(C)(C)C)cc[nH+]1,N,9.727